Effects of one substituent, computed (isolated molecules, 298.15 K, ±3 kJ/mol)

Addition of methanol to the carbonyl group with CO:

substituent	molecule	product	reaction enthalpy (kJ/mol)
nitro	NCCC(=O)C[N+](=O)[O-]	COC(O)(CCN)C[N+](=O)[O-]	-64
cyano	N#CCC(=O)CCN	COC(O)(CC#N)CCN	-58
methoxycarbonyl	COC(=O)CC(=O)CCN	COC(=O)CC(O)(CCN)OC	-54
fluoro	NCCC(=O)CF	COC(O)(CF)CCN	-54
trifluoromethyl	NCCC(=O)CC(F)(F)F	COC(O)(CCN)CC(F)(F)F	-50
methylsulfonyl	CS(=O)(=O)CC(=O)CCN	COC(O)(CCN)CS(C)(=O)=O	-50
carbamoyl	NCCC(=O)CC(N)=O	COC(O)(CCN)CC(N)=O	-48
sulfooxy	NCCC(=O)COS(=O)(=O)O	COC(O)(CCN)COS(=O)(=O)O	-48
acetoxy	CC(=O)OCC(=O)CCN	COC(O)(CCN)COC(C)=O	-48
hydroxy	NCCC(=O)CO	COC(O)(CO)CCN	-46
amino	NCCC(=O)CN	COC(O)(CN)CCN	-46
acetamido	CC(=O)NCC(=O)CCN	COC(O)(CCN)CNC(C)=O	-45
methyl	CCC(=O)CCN	CCC(O)(CCN)OC	-43
mercapto	NCCC(=O)CS	COC(O)(CS)CCN	-43
cyclopropyl	NCCC(=O)CC1CC1	COC(O)(CCN)CC1CC1	-42
bromo	NCCC(=O)CBr	COC(O)(CBr)CCN	-42
dimethylphosphoryl	CP(C)(=O)CC(=O)CCN	COC(O)(CCN)CP(C)(C)=O	-41
methylperoxy	COOCC(=O)CCN	COOCC(O)(CCN)OC	-40
phenyl	NCCC(=O)Cc1ccccc1	COC(O)(CCN)Cc1ccccc1	-39
vinyl	C=CCC(=O)CCN	C=CCC(O)(CCN)OC	-39
carboxy	NCCC(=O)CC(=O)O	COC(O)(CCN)CC(=O)O	-39
dimethylamino	CN(C)CC(=O)CCN	COC(O)(CCN)CN(C)C	-38
chloro	NCCC(=O)CCl	COC(O)(CCl)CCN	-37
ethynyl	C#CCC(=O)CCN	C#CCC(O)(CCN)OC	-37
methylthio	CSCC(=O)CCN	COC(O)(CCN)CSC	-36
H	CC(=O)CCN	COC(C)(O)CCN	-35
benzyl	NCCC(=O)CCc1ccccc1	COC(O)(CCN)CCc1ccccc1	-33
ethyl	CCCC(=O)CCN	CCCC(O)(CCN)OC	-32
hydroxymethyl	NCCC(=O)CCO	COC(O)(CCN)CCO	-31
methoxy	COCC(=O)CCN	COCC(O)(CCN)OC	-30
aminomethyl	NCCC(=O)CCN	COC(O)(CCN)CCN	-30
tert-butyl	CC(C)(C)CC(=O)CCN	COC(O)(CCN)CC(C)(C)C	-28
propargyl	C#CCCC(=O)CCN	C#CCCC(O)(CCN)OC	-25
isopropyl	CC(C)CC(=O)CCN	COC(O)(CCN)CC(C)C	-25

Bond dissociation enthalpy:

substituent	molecule	product	bond dissociation enthalpy (kJ/mol)
cyclopropyl	CSCOC(=O)c1cccc(C2CC2)c1	CSC[O] + O=[C]c1cccc(C2CC2)c1	406
H	CSCOC(=O)c1ccccc1	CSC[O] + O=[C]c1ccccc1	406
isopropyl	CSCOC(=O)c1cccc(C(C)C)c1	CSC[O] + CC(C)c1cccc([C]=O)c1	406
methylthio	CSCOC(=O)c1cccc(SC)c1	CSC[O] + CSc1cccc([C]=O)c1	406
hydroxymethyl	CSCOC(=O)c1cccc(CO)c1	CSC[O] + O=[C]c1cccc(CO)c1	406
mercapto	CSCOC(=O)c1cccc(S)c1	CSC[O] + O=[C]c1cccc(S)c1	407
amino	CSCOC(=O)c1cccc(N)c1	CSC[O] + Nc1cccc([C]=O)c1	407
aminomethyl	CSCOC(=O)c1cccc(CN)c1	CSC[O] + NCc1cccc([C]=O)c1	408
methyl	CSCOC(=O)c1cccc(C)c1	CSC[O] + Cc1cccc([C]=O)c1	408
dimethylamino	CSCOC(=O)c1cccc(N(C)C)c1	CSC[O] + CN(C)c1cccc([C]=O)c1	408
methoxy	COc1cccc(C(=O)OCSC)c1	COc1cccc([C]=O)c1 + CSC[O]	408
ethyl	CCc1cccc(C(=O)OCSC)c1	CCc1cccc([C]=O)c1 + CSC[O]	408
acetamido	CSCOC(=O)c1cccc(NC(C)=O)c1	CSC[O] + CC(=O)Nc1cccc([C]=O)c1	408
tert-butyl	CSCOC(=O)c1cccc(C(C)(C)C)c1	CSC[O] + CC(C)(C)c1cccc([C]=O)c1	408
acetoxy	CSCOC(=O)c1cccc(OC(C)=O)c1	CSC[O] + CC(=O)Oc1cccc([C]=O)c1	408
carbamoyl	CSCOC(=O)c1cccc(C(N)=O)c1	CSC[O] + NC(=O)c1cccc([C]=O)c1	408
hydroxy	CSCOC(=O)c1cccc(O)c1	CSC[O] + O=[C]c1cccc(O)c1	408
vinyl	C=Cc1cccc(C(=O)OCSC)c1	C=Cc1cccc([C]=O)c1 + CSC[O]	408
phenyl	CSCOC(=O)c1cccc(-c2ccccc2)c1	CSC[O] + O=[C]c1cccc(-c2ccccc2)c1	409
ethynyl	C#Cc1cccc(C(=O)OCSC)c1	C#Cc1cccc([C]=O)c1 + CSC[O]	409
acetyl	CSCOC(=O)c1cccc(C(C)=O)c1	CSC[O] + CC(=O)c1cccc([C]=O)c1	409
fluoro	CSCOC(=O)c1cccc(F)c1	CSC[O] + O=[C]c1cccc(F)c1	409
chloro	CSCOC(=O)c1cccc(Cl)c1	CSC[O] + O=[C]c1cccc(Cl)c1	410
carboxy	CSCOC(=O)c1cccc(C(=O)O)c1	CSC[O] + O=[C]c1cccc(C(=O)O)c1	410
methoxycarbonyl	COC(=O)c1cccc(C(=O)OCSC)c1	COC(=O)c1cccc([C]=O)c1 + CSC[O]	410
bromo	CSCOC(=O)c1cccc(Br)c1	CSC[O] + O=[C]c1cccc(Br)c1	410
formyl	CSCOC(=O)c1cccc(C=O)c1	CSC[O] + O=[C]c1cccc(C=O)c1	411
methylsulfonyl	CSCOC(=O)c1cccc(S(C)(=O)=O)c1	CSC[O] + CS(=O)(=O)c1cccc([C]=O)c1	411
cyano	CSCOC(=O)c1cccc(C#N)c1	CSC[O] + N#Cc1cccc([C]=O)c1	411
trifluoromethyl	CSCOC(=O)c1cccc(C(F)(F)F)c1	CSC[O] + O=[C]c1cccc(C(F)(F)F)c1	412
nitro	CSCOC(=O)c1cccc([N+](=O)[O-])c1	CSC[O] + O=[C]c1cccc([N+](=O)[O-])c1	412

Hydration of the carbonyl group with O:

substituent	molecule	product	reaction enthalpy (kJ/mol)
cyano	C#CCC(=O)c1cccc(C#N)c1	C#CCC(O)(O)c1cccc(C#N)c1	-27
nitro	C#CCC(=O)c1cccc([N+](=O)[O-])c1	C#CCC(O)(O)c1cccc([N+](=O)[O-])c1	-26
trifluoromethyl	C#CCC(=O)c1cccc(C(F)(F)F)c1	C#CCC(O)(O)c1cccc(C(F)(F)F)c1	-26
chloro	C#CCC(=O)c1cccc(Cl)c1	C#CCC(O)(O)c1cccc(Cl)c1	-25
fluoro	C#CCC(=O)c1cccc(F)c1	C#CCC(O)(O)c1cccc(F)c1	-25
bromo	C#CCC(=O)c1cccc(Br)c1	C#CCC(O)(O)c1cccc(Br)c1	-25
ethynyl	C#CCC(=O)c1cccc(C#C)c1	C#CCC(O)(O)c1cccc(C#C)c1	-24
methylsulfonyl	C#CCC(=O)c1cccc(S(C)(=O)=O)c1	C#CCC(O)(O)c1cccc(S(C)(=O)=O)c1	-24
carboxy	C#CCC(=O)c1cccc(C(=O)O)c1	C#CCC(O)(O)c1cccc(C(=O)O)c1	-24
acetoxy	C#CCC(=O)c1cccc(OC(C)=O)c1	C#CCC(O)(O)c1cccc(OC(C)=O)c1	-24
mercapto	C#CCC(=O)c1cccc(S)c1	C#CCC(O)(O)c1cccc(S)c1	-24
methoxycarbonyl	C#CCC(=O)c1cccc(C(=O)OC)c1	C#CCC(O)(O)c1cccc(C(=O)OC)c1	-24
H	C#CCC(=O)c1ccccc1	C#CCC(O)(O)c1ccccc1	-23
hydroxy	C#CCC(=O)c1cccc(O)c1	C#CCC(O)(O)c1cccc(O)c1	-23
vinyl	C#CCC(=O)c1cccc(C=C)c1	C#CCC(O)(O)c1cccc(C=C)c1	-23
hydroxymethyl	C#CCC(=O)c1cccc(CO)c1	C#CCC(O)(O)c1cccc(CO)c1	-23
carbamoyl	C#CCC(=O)c1cccc(C(N)=O)c1	C#CCC(O)(O)c1cccc(C(N)=O)c1	-23
acetamido	C#CCC(=O)c1cccc(NC(C)=O)c1	C#CCC(O)(O)c1cccc(NC(C)=O)c1	-23
cyclopropyl	C#CCC(=O)c1cccc(C2CC2)c1	C#CCC(O)(O)c1cccc(C2CC2)c1	-23
methyl	C#CCC(=O)c1cccc(C)c1	C#CCC(O)(O)c1cccc(C)c1	-23
ethyl	C#CCC(=O)c1cccc(CC)c1	C#CCC(O)(O)c1cccc(CC)c1	-22
amino	C#CCC(=O)c1cccc(N)c1	C#CCC(O)(O)c1cccc(N)c1	-22
methylthio	C#CCC(=O)c1cccc(SC)c1	C#CCC(O)(O)c1cccc(SC)c1	-22
phenyl	C#CCC(=O)c1cccc(-c2ccccc2)c1	C#CCC(O)(O)c1cccc(-c2ccccc2)c1	-22
aminomethyl	C#CCC(=O)c1cccc(CN)c1	C#CCC(O)(O)c1cccc(CN)c1	-22
dimethylamino	C#CCC(=O)c1cccc(N(C)C)c1	C#CCC(O)(O)c1cccc(N(C)C)c1	-22
tert-butyl	C#CCC(=O)c1cccc(C(C)(C)C)c1	C#CCC(O)(O)c1cccc(C(C)(C)C)c1	-22
isopropyl	C#CCC(=O)c1cccc(C(C)C)c1	C#CCC(O)(O)c1cccc(C(C)C)c1	-22
methoxy	C#CCC(=O)c1cccc(OC)c1	C#CCC(O)(O)c1cccc(OC)c1	-21
benzyl	C#CCC(=O)c1cccc(Cc2ccccc2)c1	C#CCC(O)(O)c1cccc(Cc2ccccc2)c1	-20